## Heats of reaction (calculated, gas phase, 298.15 K, ±0.03 eV)

{"reaction": "CN(CF)C(=O)Cc1ccco1 + chlorine (ClCl) = CN(CF)C(=O)Cc1ccc(Cl)o1 + hydrogen chloride (Cl)", "type": "chlorination of the aromatic ring", "heat_of_reaction_ev": -1.155}
{"reaction": "CN(CF)C(=O)Cc1ccco1 + water (O) = CNCF + 2-carboxymethylfuran (O=C(O)Cc1ccco1)", "type": "hydrolysis of the C(=O)-N bond", "heat_of_reaction_ev": 0.120}
{"reaction": "CN(CF)C(=O)Cc1ccco1 + chlorine (ClCl) = CN(CF)C(=O)C(Cl)c1ccco1 + hydrogen chloride (Cl)", "type": "chlorination of a saturated carbon", "heat_of_reaction_ev": -1.058}
{"reaction": "CN(CF)C(=O)Cc1ccco1 + nitric acid (O[N+](=O)[O-]) = CN(CF)C(=O)Cc1ccc([N+](=O)[O-])o1 + water (O)", "type": "nitration of the aromatic ring with nitric acid", "heat_of_reaction_ev": -1.116}
{"reaction": "CN(CF)C(=O)Cc1ccco1 + chlorine (ClCl) = CN(CF)C(=O)Cc1cc(Cl)co1 + hydrogen chloride (Cl)", "type": "chlorination of the aromatic ring", "heat_of_reaction_ev": -1.125}
{"reaction": "CN(CF)C(=O)Cc1ccco1 + chlorine (ClCl) = CN(C(=O)Cc1ccco1)C(F)Cl + hydrogen chloride (Cl)", "type": "chlorination of a saturated carbon", "heat_of_reaction_ev": -1.274}
{"reaction": "CN(CF)C(=O)Cc1ccco1 + methane (C) = CC(=O)N(C)CF + 2-methylfuran (Cc1ccco1)", "type": "exchange of groups with methane", "heat_of_reaction_ev": 0.015}
{"reaction": "CN(CF)C(=O)Cc1ccco1 + nitric acid (O[N+](=O)[O-]) = CN(CF)C(=O)Cc1occc1[N+](=O)[O-] + water (O)", "type": "nitration of the aromatic ring with nitric acid", "heat_of_reaction_ev": -1.245}
{"reaction": "CN(CN)C(=O)CBr + methane (C) = bromomethane (CBr) + CC(=O)N(C)CN", "type": "exchange of groups with methane", "heat_of_reaction_ev": 0.032}
{"reaction": "CN(CN)C(=O)CBr + chlorine (ClCl) = NCN(CCl)C(=O)CBr + hydrogen chloride (Cl)", "type": "chlorination of a saturated carbon", "heat_of_reaction_ev": -1.370}
{"reaction": "CN(CN)C(=O)CBr + hydrogen chloride (Cl) = CN(CN)C(=O)CCl + hydrogen bromide (Br)", "type": "exchange of bromine for chlorine", "heat_of_reaction_ev": 0.103}
{"reaction": "CN(CN)C(=O)CBr + ammonia (N) = CN(CN)C(=O)CN + hydrogen bromide (Br)", "type": "exchange of bromine for amino", "heat_of_reaction_ev": 0.102}
{"reaction": "CN(CN)C(=O)CBr + methane (C) = bromoethane (CCBr) + CN(C=O)CN", "type": "exchange of groups with methane", "heat_of_reaction_ev": 0.139}
{"reaction": "CN(CN)C(=O)CBr + chlorine (ClCl) = CN(CN)C(=O)C(Cl)Br + hydrogen chloride (Cl)", "type": "chlorination of a saturated carbon", "heat_of_reaction_ev": -1.049}
{"reaction": "CN(CN)C(=O)CBr + water (O) = CNCN + O=C(O)CBr", "type": "hydrolysis of the C(=O)-N bond", "heat_of_reaction_ev": 0.379}
{"reaction": "CN(CN)C(=O)CC(F)(F)F + methane (C) = CC(=O)N(C)CN + CC(F)(F)F", "type": "exchange of groups with methane", "heat_of_reaction_ev": -0.104}
{"reaction": "CN(CN)C(=O)CC(F)(F)F + chlorine (ClCl) = NCN(CCl)C(=O)CC(F)(F)F + hydrogen chloride (Cl)", "type": "chlorination of a saturated carbon", "heat_of_reaction_ev": -1.343}
{"reaction": "CN(CN)C(=O)CC(F)(F)F + methane (C) = CCC(F)(F)F + CN(C=O)CN", "type": "exchange of groups with methane", "heat_of_reaction_ev": 0.085}
{"reaction": "CN(CN)C(=O)CC(F)(F)F + chlorine (ClCl) = CN(CN)C(=O)C(Cl)C(F)(F)F + hydrogen chloride (Cl)", "type": "chlorination of a saturated carbon", "heat_of_reaction_ev": -0.907}
{"reaction": "CN(CN)C(=O)CC(F)(F)F + water (O) = CNCN + O=C(O)CC(F)(F)F", "type": "hydrolysis of the C(=O)-N bond", "heat_of_reaction_ev": 0.321}
{"reaction": "CN(CN)C(=O)CC(N)=O + chlorine (ClCl) = NCN(CCl)C(=O)CC(N)=O + hydrogen chloride (Cl)", "type": "chlorination of a saturated carbon", "heat_of_reaction_ev": -1.356}
{"reaction": "CN(CN)C(=O)CC(N)=O + water (O) = CNCN + NC(=O)CC(=O)O", "type": "hydrolysis of the C(=O)-N bond", "heat_of_reaction_ev": 0.346}
{"reaction": "CN(CN)C(=O)CC(N)=O + water (O) = CN(CN)C(=O)CC(=O)O + ammonia (N)", "type": "hydrolysis of the C(=O)-N bond", "heat_of_reaction_ev": 0.110}
{"reaction": "CN(CN)C(=O)CC(N)=O + chlorine (ClCl) = CN(C(=O)CC(N)=O)C(N)Cl + hydrogen chloride (Cl)", "type": "chlorination of a saturated carbon", "heat_of_reaction_ev": -1.417}
{"reaction": "CN(CN)C(=O)CC(N)=O + methane (C) = CC(=O)N(C)CN + acetamide (CC(N)=O)", "type": "exchange of groups with methane", "heat_of_reaction_ev": 0.179}
{"reaction": "CN(CN)C(=O)CC(N)=O + methane (C) = CCC(N)=O + CN(C=O)CN", "type": "exchange of groups with methane", "heat_of_reaction_ev": 0.355}
{"reaction": "CN(CN)C(=O)CC1CC1 + water (O) = CNCN + carboxymethylcyclopropane (O=C(O)CC1CC1)", "type": "hydrolysis of the C(=O)-N bond", "heat_of_reaction_ev": 0.250}
{"reaction": "CN(CN)C(=O)CC1CC1 + methane (C) = ethylcyclopropane (CCC1CC1) + CN(C=O)CN", "type": "exchange of groups with methane", "heat_of_reaction_ev": 0.258}
{"reaction": "CN(CN)C(=O)CC1CC1 + chlorine (ClCl) = CN(CN)C(=O)CC1(Cl)CC1 + hydrogen chloride (Cl)", "type": "chlorination of a saturated carbon", "heat_of_reaction_ev": -1.299}
{"reaction": "CN(CN)C(=O)CC1CC1 + methane (C) = CC(=O)N(C)CN + methylcyclopropane (CC1CC1)", "type": "exchange of groups with methane", "heat_of_reaction_ev": 0.086}
{"reaction": "CN(CN)C(=O)CC1CC1 + chlorine (ClCl) = CN(C(=O)CC1CC1)C(N)Cl + hydrogen chloride (Cl)", "type": "chlorination of a saturated carbon", "heat_of_reaction_ev": -1.403}
{"reaction": "CN(CN)C(=O)CC1CC1 + hydrogen ([H][H]) = CCCCC(=O)N(C)CN", "type": "opening of the three-membered ring with hydrogen", "heat_of_reaction_ev": -1.587}
{"reaction": "CN(CN)C(=O)CC1CC1 + hydrogen ([H][H]) = CC(C)CC(=O)N(C)CN", "type": "opening of the three-membered ring with hydrogen", "heat_of_reaction_ev": -1.671}
{"reaction": "CN(CN)C(=O)CCl + methane (C) = chloroethane (CCCl) + CN(C=O)CN", "type": "exchange of groups with methane", "heat_of_reaction_ev": 0.125}
{"reaction": "CN(CN)C(=O)CCl + methane (C) = CC(=O)N(C)CN + chloromethane (CCl)", "type": "exchange of groups with methane", "heat_of_reaction_ev": 0.034}
{"reaction": "CN(CN)C(=O)CCl + chlorine (ClCl) = NCN(CCl)C(=O)CCl + hydrogen chloride (Cl)", "type": "chlorination of a saturated carbon", "heat_of_reaction_ev": -1.353}
{"reaction": "CN(CN)C(=O)CCl + water (O) = CN(CN)C(=O)CO + hydrogen chloride (Cl)", "type": "exchange of chlorine for hydroxyl", "heat_of_reaction_ev": 0.058}
{"reaction": "CN(CN)C(=O)CCl + water (O) = CNCN + O=C(O)CCl", "type": "hydrolysis of the C(=O)-N bond", "heat_of_reaction_ev": 0.364}
{"reaction": "CN(CN)C(=O)CCl + chlorine (ClCl) = CN(CN)C(=O)C(Cl)Cl + hydrogen chloride (Cl)", "type": "chlorination of a saturated carbon", "heat_of_reaction_ev": -1.073}